Calculated electron affinities of radicals (gas phase, 298.15 K, from a machine-learned potential, ±0.6 kcal/mol)

radical,anion,electron affinity (kcal/mol)
[CH2]S(=O)c1ccc([N+](=O)[O-])[nH]1,[CH2-]S(=O)c1ccc([N+](=O)[O-])[nH]1,62.9
CS(=O)C1=CC=C([N+](=O)[O-])[N]1,CS(=O)c1ccc([N+](=O)[O-])[n-]1,87.8
[NH]C(=O)CC(=O)Nc1cccc(C=O)c1,[NH-]C(=O)CC(=O)Nc1cccc(C=O)c1,90.7
NC(=O)[CH]C(=O)Nc1cccc(C=O)c1,NC(=O)[CH-]C(=O)Nc1cccc(C=O)c1,71.7
NC(=O)CC(=O)[N]c1cccc(C=O)c1,NC(=O)CC(=O)[N-]c1cccc(C=O)c1,81.4
[S]c1ccc(Cc2ccccc2)s1,[S-]c1ccc(Cc2ccccc2)s1,53.3
[NH]CCOC(=O)c1cccc(C(N)=O)c1,[NH-]CCOC(=O)c1cccc(C(N)=O)c1,45.3
[NH]C(=O)c1cccc(C(=O)OCCN)c1,[NH-]C(=O)c1cccc(C(=O)OCCN)c1,74.1
CCOC1C[N]C2CCCCNCC21,CCOC1C[N-]C2CCCCNCC21,20.8
CCOC1CNC2CCCC[N]CC21,CCOC1CNC2CCCC[N-]CC21,23.6
[O]OCCCl,[O-]OCCCl,38.6